Calculated electron affinities of radicals (isolated molecules, 298.15 K, ±0.5 kcal/mol)

radical,anion,electron affinity (kcal/mol)
C=CC([O])C(C)O,C=CC([O-])C(C)O,61.0
C=CC(O)C(C)[O],C=CC(O)C(C)[O-],62.0
C=CCC([O])C(C)O,C=CCC([O-])C(C)O,62.3
C=CCC(O)C(C)[O],C=CCC(O)C(C)[O-],59.3
CC#CC([O])C(C)O,CC#CC([O-])C(C)O,61.5
CC#CC(O)C(C)[O],CC#CC(O)C(C)[O-],61.7
CC#CC([O])C(O)CO,CC#CC([O-])C(O)CO,69.5
CC#CC(O)C([O])CO,CC#CC(O)C([O-])CO,72.0
[CH2]C(=O)OC(O)C(C)O,[CH2-]C(=O)OC(O)C(C)O,54.2
[CH2]C(=O)OCC(O)CO,[CH2-]C(=O)OCC(O)CO,54.7
CC(=O)OCC([O])CO,CC(=O)OCC([O-])CO,64.0
CC(=O)OCC(O)C[O],CC(=O)OCC(O)C[O-],60.4